Geometry, calculated (gas phase, Å, at the energy minimum)

14
C4H7FO2
C 0.0270 0.6917 -0.5629
H -0.8539 0.1677 1.7125
F 2.4904 -0.5081 0.4312
O 0.3842 -1.3458 0.8760
O -1.2860 0.9921 1.4725
H -0.3359 -1.4110 -1.1262
C 0.2680 -0.7852 -0.4783
C 1.4994 -1.3459 0.0550
H -1.5369 2.1150 -0.1768
H 1.9008 -2.3108 -0.2229
H 0.8291 1.2363 -0.0678
C -1.3067 1.0788 0.0622
H 0.0274 0.9688 -1.6194
H -2.1069 0.4564 -0.3550
SMILES: OCC[C@@H]1O[C@@H]1F

14
C4H7FO2
H 1.4427 0.4820 0.2032
C 0.6027 -0.4216 -1.5458
H -0.5780 1.1156 -1.4864
H -1.0459 -1.2619 0.7458
H 1.3809 -1.2829 0.2654
F -1.6511 0.3202 2.7102
C -0.7583 0.6291 1.7455
O -1.3054 0.8287 0.4889
C 0.8333 -0.3890 -0.0405
C -0.4589 -0.3510 0.7177
H -0.0971 -1.2272 -1.7949
H -0.0494 1.3679 2.0953
O 0.1448 0.8183 -2.0457
H 1.5397 -0.6280 -2.0588
SMILES: OCC[C@@H]1O[C@H]1F

17
C4H10O2Si
H 0.4436 -0.9214 3.5366
H 1.4288 -2.0188 0.9047
O -0.4717 -1.4089 0.2097
H -2.0639 -0.3335 -0.6042
C 0.8068 -1.1282 0.8457
H -1.1853 1.7583 -2.2418
Si 0.7637 -0.0603 2.3839
C -1.0451 0.7580 -1.8366
H -0.8776 0.0783 -2.6801
O -2.2422 0.4324 -1.1585
C 0.1623 0.7342 -0.9090
H 0.9538 -1.2647 -1.3238
H 2.1007 0.5339 2.5828
C 0.5168 -0.6735 -0.5239
H 1.0229 1.1789 -1.4138
H -0.0640 1.3364 -0.0299
H -0.2494 0.9989 2.2581
SMILES: OCC[C@@H]1O[C@@H]1[SiH3]

24
C10H12O2
C 1.4921 1.8734 1.2797
C -1.9403 -3.0597 0.2149
H 0.5530 3.3855 -0.4531
C -1.5852 -1.8059 0.6995
H -1.9086 -4.3852 -1.4729
C -0.9081 -0.9020 -0.1161
H -1.0689 0.7616 1.2888
H 2.2302 1.3345 1.8777
C -0.9642 -2.5072 -1.9144
C 0.8752 0.9134 0.3052
C -0.4974 0.4121 0.4349
H 2.8567 2.6565 -0.1928
H 2.7404 3.6289 1.2734
O 1.2217 3.9206 -0.0148
H -2.4638 -3.7556 0.8550
H -0.1034 -0.5402 -2.0667
C 2.1623 3.0385 0.5648
C -1.6291 -3.4130 -1.0931
H -1.8352 -1.5275 1.7153
O -0.1874 1.4422 -0.5130
H -0.7298 -2.7748 -2.9350
H 0.7293 2.2657 1.9538
C -0.6043 -1.2559 -1.4295
H 1.5649 0.2940 -0.2617
SMILES: OCC[C@@H]1O[C@H]1c1ccccc1

21
C8H10O2S
H -2.4516 -0.7010 2.3531
O -1.0694 0.7565 2.4728
C 1.5015 -0.6270 -0.0456
H 0.2923 1.2187 -4.4482
H -1.2058 -0.5049 0.1758
H -0.1306 0.8653 2.2926
C 0.9729 0.1913 -1.1535
C 0.2229 1.3332 -1.0888
O 1.3819 -0.0674 1.2631
H -1.2731 -2.1532 0.8044
H 1.0477 -2.1377 1.4667
C -0.1119 1.8388 -2.3753
C -0.8594 -1.1572 0.9766
C -1.3676 -0.6172 2.3078
H -0.9535 -1.2062 3.1340
C 0.3898 1.0717 -3.3864
H -0.6940 2.7318 -2.5400
S 1.2755 -0.2644 -2.7846
C 0.6369 -1.2683 0.9624
H -0.0682 1.7889 -0.1551
H 2.4640 -1.0917 -0.2319
SMILES: OCC[C@@H]1O[C@@H]1c1cccs1

23
C9H11NO2
C -0.4774 1.2170 -0.1539
C -1.2631 0.3562 0.7631
H 1.1410 -0.8602 0.2947
O -0.0065 -2.9820 -0.7525
H -0.8365 -2.4965 -0.7490
H -1.1750 -1.2085 2.2827
C 0.5351 -2.8967 0.5521
H -2.0183 0.8809 1.3389
C -0.7374 -0.8944 1.3399
O -1.7003 -0.9084 0.2660
H 0.8224 4.3304 -0.3768
C 0.7081 1.6453 -2.1863
H -0.5123 2.9259 1.1637
H 1.5317 -3.3297 0.4956
N 1.0148 2.8964 -1.8365
H 1.2077 -1.4220 1.9655
C 0.5718 3.3128 -0.6472
C -0.0268 0.7725 -1.3917
H 1.0664 1.3222 -3.1549
C 0.6226 -1.4571 1.0438
H -0.2441 -0.2293 -1.7316
C -0.1737 2.5237 0.2181
H -0.0500 -3.4988 1.2563
SMILES: OCC[C@@H]1O[C@@H]1c1ccncc1